Calculated proton affinities (gas phase, 298.15 K, ±0.6 kcal/mol):

**CC(=O)COCOCC1CO1**

| ion formed | atom | proton affinity (kcal/mol) |
| --- | --- | --- |
| CC(=O)COCOCC1C[OH+]1 | O | 216.7 |
| CC(=[OH+])COCOCC1CO1 | O | 213.7 |
| CC(=O)COC[OH+]CC1CO1 | O | 213.1 |

**C=Cc1cc2ccc(C(C)=O)cc2o1**

| ion formed | atom | proton affinity (kcal/mol) |
| --- | --- | --- |
| C=Cc1cc2ccc(C(C)=[OH+])cc2o1 | O | 213.3 |